Enthalpies of isomers, calculated (isolated molecules, 298.15 K, ±0.3 kcal/mol)

C4H2FNO2:

isomer: ΔH relative to the lowest isomer listed (kcal/mol)
O=Cc1cc(F)no1: 36.4
O=Cc1nc(F)co1: 13.4
N#CC(=O)CC(=O)F: 0.0

C8H11NO2:

C=CC/C=N\C(=O)C[C@H]1CO1: 0.0
C=CC/C=N/C(=O)C[C@H]1CO1: 0.0

C4H9PS:

CP(C)CC=S: 3.6
CP(C)/C=C\S: 3.0
CP(C)[C@H]1CS1: 3.0
CC(=S)P(C)C: 0.0

C13H13F5N4O2:

CC(=O)[C@H]1C[C@H](NC(=O)Nc2cccnn2)[C@@]1(C(F)F)C(F)(F)F: 4.4
CC(=O)[C@H]1C[C@@H](NC(=O)Nc2cccnn2)[C@]1(C(F)F)C(F)(F)F: 2.1
CC(=O)[C@H]1C[C@H](NC(=O)Nc2cccnn2)[C@]1(C(F)F)C(F)(F)F: 1.1
CC(=O)[C@H]1C[C@@H](NC(=O)Nc2cccnn2)[C@@]1(C(F)F)C(F)(F)F: 0.0

C8H9FO2:

CC#C/C=C\C(=O)OCCF: 2.3
CC#C/C=C/C(=O)OCCF: 0.0

C20H26O4:

O=C(O[C@H]1Cc2ccccc2CCO1)[C@H]1CC[C@H]2COCC[C@H]2C1: 6.4
O=C(O[C@H]1Cc2ccccc2CCO1)[C@H]1CC[C@@H]2COCC[C@@H]2C1: 2.7
O=C(O[C@H]1Cc2ccccc2CCO1)[C@H]1CC[C@@H]2COCC[C@H]2C1: 0.5
O=C(O[C@H]1Cc2ccccc2CCO1)[C@@H]1CC[C@H]2COCC[C@H]2C1: 0.0

C3H6N4O:

NNCc1cnno1: 46.1
CCOc1nnn[nH]1: 15.1
COc1nn[nH]c1N: 14.6
OCCc1nnn[nH]1: 7.9
CCn1nnc(O)n1: 4.7
N[C@H](O)c1c[nH]nn1: 0.0

C12H20N4O:

C[C@H](c1nnno1)[C@H]1CC[C@H]2CCCC[C@H]2N1: 8.4
C[C@H](c1nnno1)[C@H]1CC[C@@H]2CCCC[C@@H]2N1: 3.8
C[C@H](c1nnno1)[C@H]1CC[C@H]2CCCC[C@@H]2N1: 2.0
C[C@H](c1nnno1)[C@H]1CC[C@@H]2CCCC[C@H]2N1: 0.0